Bond dissociation enthalpies, computed (isolated molecules, 298.15 K, some bonds left out, from a machine-learned potential, ±0.5 kcal/mol):

CC(=O)Oc1ccc(C2CC2)[nH]1

| bond | radicals formed | bond dissociation enthalpy (kcal/mol) |
| --- | --- | --- |
| C-C | [CH3] + O=[C]Oc1ccc(C2CC2)[nH]1 | 95.4 |
| C-O | C[C]=O + [O]c1ccc(C2CC2)[nH]1 | 56.2 |
| C-O | CC([O])=O + [c]1ccc(C2CC2)[nH]1 | 105.9 |
| C-C | CC(=O)Oc1cc[c][nH]1 + [CH]1CC1 | 120.3 |
| C-H | [CH2]C(=O)Oc1ccc(C2CC2)[nH]1 + [H] | 97.7 |
| C-H | CC(=O)Oc1[c]cc(C2CC2)[nH]1 + [H] | 120.6 |
| C-H | CC(=O)Oc1c[c]c(C2CC2)[nH]1 + [H] | 119.4 |
| C-H | CC(=O)Oc1ccc([C]2CC2)[nH]1 + [H] | 95.7 |
| C-H | CC(=O)Oc1ccc(C2[CH]C2)[nH]1 + [H] | 109.0 |
| N-H | CC(=O)OC1=CC=C(C2CC2)[N]1 + [H] | 83.7 |

CC(=O)Oc1ccc(CO)[nH]1

| bond | radicals formed | bond dissociation enthalpy (kcal/mol) |
| --- | --- | --- |
| C-C | [CH3] + O=[C]Oc1ccc(CO)[nH]1 | 95.5 |
| C-O | C[C]=O + [O]c1ccc(CO)[nH]1 | 58.2 |
| C-O | CC([O])=O + OCc1cc[c][nH]1 | 105.8 |
| C-C | CC(=O)Oc1cc[c][nH]1 + [CH2]O | 108.2 |
| C-O | [CH2]c1ccc(OC(C)=O)[nH]1 + [OH] | 79.4 |
| C-H | [CH2]C(=O)Oc1ccc(CO)[nH]1 + [H] | 97.9 |
| C-H | CC(=O)Oc1[c]cc(CO)[nH]1 + [H] | 120.9 |
| C-H | CC(=O)Oc1c[c]c(CO)[nH]1 + [H] | 119.5 |
| C-H | CC(=O)Oc1ccc([CH]O)[nH]1 + [H] | 84.3 |
| N-H | CC(=O)OC1=CC=C(CO)[N]1 + [H] | 85.3 |

CC(=O)Oc1ccc(Oc2ccccc2)[nH]1

| bond | radicals formed | bond dissociation enthalpy (kcal/mol) |
| --- | --- | --- |
| C-C | [CH3] + O=[C]Oc1ccc(Oc2ccccc2)[nH]1 | 96.5 |
| C-O | C[C]=O + [O]c1ccc(Oc2ccccc2)[nH]1 | 55.0 |
| C-O | CC([O])=O + [c]1ccc(Oc2ccccc2)[nH]1 | 105.7 |
| C-O | CC(=O)Oc1cc[c][nH]1 + [O]c1ccccc1 | 85.9 |
| C-O | CC(=O)Oc1ccc([O])[nH]1 + [c]1ccccc1 | 60.5 |
| C-H | [CH2]C(=O)Oc1ccc(Oc2ccccc2)[nH]1 + [H] | 97.8 |
| C-H | CC(=O)Oc1[c]cc(Oc2ccccc2)[nH]1 + [H] | 120.7 |
| C-H | CC(=O)Oc1c[c]c(Oc2ccccc2)[nH]1 + [H] | 120.8 |
| C-H | CC(=O)Oc1ccc(Oc2[c]cccc2)[nH]1 + [H] | 114.0 |
| C-H | CC(=O)Oc1ccc(Oc2c[c]ccc2)[nH]1 + [H] | 112.5 |
| C-H | CC(=O)Oc1ccc(Oc2cc[c]cc2)[nH]1 + [H] | 113.6 |
| N-H | CC(=O)OC1=CC=C(Oc2ccccc2)[N]1 + [H] | 78.7 |

CC(=O)Oc1ccc(S(C)(=O)=O)[nH]1

| bond | radicals formed | bond dissociation enthalpy (kcal/mol) |
| --- | --- | --- |
| C-C | [CH3] + CS(=O)(=O)c1ccc(O[C]=O)[nH]1 | 96.4 |
| C-O | C[C]=O + CS(=O)(=O)c1ccc([O])[nH]1 | 62.0 |
| C-O | CC([O])=O + CS(=O)(=O)c1cc[c][nH]1 | 105.9 |
| C-S | CC(=O)Oc1cc[c][nH]1 + C[S](=O)=O | 90.9 |
| C-S | CC(=O)Oc1ccc([S](=O)=O)[nH]1 + [CH3] | 72.0 |
| C-H | [CH2]C(=O)Oc1ccc(S(C)(=O)=O)[nH]1 + [H] | 98.1 |
| C-H | CC(=O)Oc1[c]cc(S(C)(=O)=O)[nH]1 + [H] | 121.1 |
| C-H | CC(=O)Oc1c[c]c(S(C)(=O)=O)[nH]1 + [H] | 120.8 |
| C-H | [CH2]S(=O)(=O)c1ccc(OC(C)=O)[nH]1 + [H] | 103.2 |
| N-H | CC(=O)OC1=CC=C(S(C)(=O)=O)[N]1 + [H] | 91.4 |

CC(=O)c1ccc(B(O)O)[nH]1

| bond | radicals formed | bond dissociation enthalpy (kcal/mol) |
| --- | --- | --- |
| C-C | [CH3] + O=[C]c1ccc(B(O)O)[nH]1 | 87.2 |
| C-C | C[C]=O + OB(O)c1cc[c][nH]1 | 108.8 |
| C-B | CC(=O)c1cc[c][nH]1 + O[B]O | 128.4 |
| B-O | CC(=O)c1ccc([B]O)[nH]1 + [OH] | 148.9 |
| C-H | [CH2]C(=O)c1ccc(B(O)O)[nH]1 + [H] | 96.2 |
| C-H | CC(=O)c1[c]cc(B(O)O)[nH]1 + [H] | 119.2 |
| C-H | CC(=O)c1c[c]c(B(O)O)[nH]1 + [H] | 118.1 |
| O-H | CC(=O)c1ccc(B([O])O)[nH]1 + [H] | 116.8 |
| N-H | CC(=O)C1=CC=C(B(O)O)[N]1 + [H] | 99.2 |

CC(=O)c1ccc(C(C)=O)[nH]1

| bond | radicals formed | bond dissociation enthalpy (kcal/mol) |
| --- | --- | --- |
| C-C | [CH3] + CC(=O)c1ccc([C]=O)[nH]1 | 87.6 |
| C-C | C[C]=O + CC(=O)c1cc[c][nH]1 | 108.0 |
| C-H | [CH2]C(=O)c1ccc(C(C)=O)[nH]1 + [H] | 96.2 |
| C-H | CC(=O)c1[c]cc(C(C)=O)[nH]1 + [H] | 119.3 |
| N-H | CC(=O)C1=CC=C(C(C)=O)[N]1 + [H] | 100.0 |

CC(=O)c1ccc(C(C)C)[nH]1

| bond | radicals formed | bond dissociation enthalpy (kcal/mol) |
| --- | --- | --- |
| C-C | [CH3] + CC(C)c1ccc([C]=O)[nH]1 | 87.2 |
| C-C | C[C]=O + CC(C)c1cc[c][nH]1 | 111.4 |
| C-C | CC(=O)c1cc[c][nH]1 + C[CH]C | 109.0 |
| C-C | C[CH]c1ccc(C(C)=O)[nH]1 + [CH3] | 73.9 |
| C-H | [CH2]C(=O)c1ccc(C(C)C)[nH]1 + [H] | 96.2 |
| C-H | CC(=O)c1[c]cc(C(C)C)[nH]1 + [H] | 119.0 |
| C-H | CC(=O)c1c[c]c(C(C)C)[nH]1 + [H] | 119.1 |
| C-H | C[C](C)c1ccc(C(C)=O)[nH]1 + [H] | 83.1 |
| C-H | [CH2]C(C)c1ccc(C(C)=O)[nH]1 + [H] | 101.7 |
| N-H | CC(=O)C1=CC=C(C(C)C)[N]1 + [H] | 95.3 |

CC(=O)c1ccc[nH]1

| bond | radicals formed | bond dissociation enthalpy (kcal/mol) |
| --- | --- | --- |
| C-C | [CH3] + O=[C]c1ccc[nH]1 | 87.3 |
| C-C | C[C]=O + [c]1ccc[nH]1 | 110.8 |
| C-H | [CH2]C(=O)c1ccc[nH]1 + [H] | 96.3 |
| C-H | CC(=O)c1[c]cc[nH]1 + [H] | 119.2 |
| C-H | CC(=O)c1c[c]c[nH]1 + [H] | 119.5 |
| C-H | CC(=O)c1cc[c][nH]1 + [H] | 119.6 |
| N-H | CC(=O)C1=CC=C[N]1 + [H] | 98.5 |